Calculated enthalpies of isomers (gas phase, 298.15 K, ±0.012 eV)

C15H23N3O3S

isomer,enthalpy above the lowest of these (eV)
O=S(=O)(N[C@]12CCN[C@@H]1C[C@@H](CCO)CC2)c1cccnc1,0.121
O=S(=O)(N[C@]12CCN[C@H]1C[C@@H](CCO)CC2)c1cccnc1,0.046
O=S(=O)(N[C@]12CCN[C@H]1C[C@H](CCO)CC2)c1cccnc1,0.043
O=S(=O)(N[C@]12CCN[C@@H]1C[C@H](CCO)CC2)c1cccnc1,0.000

C7H7FN4O2

isomer,enthalpy above the lowest of these (eV)
CO/N=C/CC(=O)c1cnnc(F)n1,0.022
CO/N=C\CC(=O)c1cnnc(F)n1,0.000